# Conformers of C(C[C@H]1CS[C@H]2CNCC[C@@H]2C1)CN1CC[C@H]2CCOC[C@@H]21 (computed, gas phase, atoms numbered as in the SMILES, hydrogens last, ±0.4 kJ/mol)

{"conformer": "1", "shape": "C13-C1-C2-C3 57°; C1-C2-C3-C4 54°; C2-C1-C13-N14 171°; C1-C13-N14-C15 66°", "delta_e_kj_per_mol": 0.00}
{"conformer": "2", "shape": "C13-C1-C2-C3 -52°; C1-C2-C3-C4 178°; C2-C1-C13-N14 -48°; C1-C13-N14-C15 161°", "delta_e_kj_per_mol": 3.71}
{"conformer": "3", "shape": "C13-C1-C2-C3 -60°; C1-C2-C3-C4 -173°; C2-C1-C13-N14 178°; C1-C13-N14-C15 -71°", "delta_e_kj_per_mol": 7.27}
{"conformer": "4", "shape": "C13-C1-C2-C3 -172°; C1-C2-C3-C4 -180°; C2-C1-C13-N14 -170°; C1-C13-N14-C15 172°", "delta_e_kj_per_mol": 9.65}
{"conformer": "5", "shape": "C13-C1-C2-C3 -175°; C1-C2-C3-C4 177°; C2-C1-C13-N14 60°; C1-C13-N14-C15 65°", "delta_e_kj_per_mol": 10.92}